# Vibrations, calculated (isolated molecules, harmonic)

## CCN1CSC[C@H]2CCC[C@@]21NC[C@@H]1CNc2[nH]nnc21, C14H24N6S

Vibrational wavenumbers, cm⁻¹: 15, 34, 38, 61, 82, 94, 113, 127, 153, 183, 199, 208, 256, 262, 276, 293, 313, 316, 330, 342, 386, 442, 449, 471, 485, 511, 542, 567, 590, 621, 649, 665, 678, 692, 723, 748, 758, 784, 790, 799, 816, 820, 864, 884, 893, 923, 929, 948, 967, 980, 992, 1000, 1014, 1027, 1031, 1044, 1057, 1067, 1095, 1108, 1122, 1133, 1140, 1161, 1172, 1193, 1197, 1210, 1218, 1233, 1237, 1247, 1253, 1260, 1273, 1284, 1291, 1307, 1317, 1332, 1336, 1342, 1345, 1352, 1356, 1366, 1385, 1395, 1405, 1408, 1419, 1431, 1464, 1475, 1492, 1498, 1501, 1503, 1504, 1514, 1516, 1524, 1528, 1567, 1651, 2936, 2975, 2998, 3039, 3042, 3044, 3051, 3053, 3059, 3064, 3065, 3082, 3091, 3094, 3102, 3108, 3111, 3115, 3119, 3121, 3132, 3538, 3566, 3679
Zero-point energy: 1026.1 kJ/mol
Entropy at 298.15 K (vibrations below 60 cm^-1 counted as 60): 594.1 J/(mol K)
Rotational constants (GHz): 0.415, 0.222, 0.214

## COCC(=N)CCC(C)=O, C7H13NO2

Vibrational wavenumbers, cm⁻¹: 32, 51, 62, 102, 144, 156, 173, 231, 253, 327, 345, 403, 432, 467, 486, 599, 648, 753, 805, 862, 912, 953, 974, 1002, 1041, 1047, 1075, 1096, 1161, 1187, 1200, 1223, 1233, 1255, 1308, 1325, 1377, 1387, 1408, 1445, 1458, 1464, 1474, 1475, 1486, 1494, 1504, 1520, 1713, 1776, 3002, 3013, 3036, 3042, 3046, 3073, 3076, 3081, 3113, 3115, 3148, 3163, 3431
Zero-point energy: 518.2 kJ/mol
Entropy at 298.15 K (vibrations below 60 cm^-1 counted as 60): 448.8 J/(mol K)
Rotational constants (GHz): 2.509, 0.680, 0.635

## O=C(Nc1ccc2ccccc2c1)Nc1c[nH]nn1, C13H11N5O

Vibrational wavenumbers, cm⁻¹: 16, 35, 60, 71, 87, 148, 153, 182, 264, 296, 313, 326, 406, 409, 452, 459, 478, 479, 524, 538, 594, 620, 648, 666, 669, 707, 709, 742, 757, 766, 777, 781, 794, 823, 830, 871, 918, 940, 964, 977, 985, 992, 994, 1012, 1039, 1070, 1080, 1148, 1152, 1159, 1178, 1203, 1242, 1270, 1285, 1291, 1294, 1334, 1370, 1395, 1400, 1429, 1463, 1472, 1511, 1525, 1548, 1618, 1637, 1650, 1659, 1687, 1772, 3168, 3172, 3177, 3187, 3192, 3205, 3241, 3297, 3474, 3653, 3668
Zero-point energy: 607.4 kJ/mol
Entropy at 298.15 K (vibrations below 60 cm^-1 counted as 60): 514.3 J/(mol K)
Rotational constants (GHz): 1.243, 0.160, 0.142

## C=C[C@H](OC#N)c1ccccc1, C10H9NO

Vibrational wavenumbers, cm⁻¹: 29, 49, 83, 125, 142, 219, 252, 320, 348, 410, 500, 506, 555, 574, 609, 628, 690, 709, 778, 856, 860, 901, 941, 958, 992, 999, 1012, 1016, 1021, 1051, 1104, 1116, 1136, 1176, 1201, 1226, 1292, 1322, 1347, 1358, 1379, 1458, 1493, 1533, 1637, 1654, 1699, 2300, 3054, 3164, 3177, 3180, 3185, 3193, 3204, 3212, 3261
Zero-point energy: 431.8 kJ/mol
Entropy at 298.15 K (vibrations below 60 cm^-1 counted as 60): 431.5 J/(mol K)
Rotational constants (GHz): 1.346, 0.776, 0.571

## OC[C@H](Br)C[SiH3], C3H9BrOSi

Vibrational wavenumbers, cm⁻¹: 62, 107, 144, 156, 208, 280, 356, 385, 458, 510, 568, 646, 758, 834, 944, 958, 964, 972, 1058, 1069, 1113, 1150, 1198, 1231, 1288, 1337, 1392, 1429, 1446, 1500, 2250, 2253, 2277, 3016, 3019, 3073, 3084, 3111, 3800
Zero-point energy: 301.5 kJ/mol
Entropy at 298.15 K (vibrations below 60 cm^-1 counted as 60): 389.1 J/(mol K)
Rotational constants (GHz): 2.343, 1.198, 0.835

## CC(=O)OCC(=O)/C=C(/O)C#N, C7H7NO4

Vibrational wavenumbers, cm⁻¹: 30, 36, 58, 83, 102, 128, 172, 191, 288, 292, 311, 324, 368, 379, 458, 540, 596, 614, 650, 668, 764, 810, 843, 864, 949, 1005, 1040, 1071, 1073, 1146, 1246, 1268, 1292, 1304, 1393, 1411, 1430, 1462, 1482, 1488, 1688, 1774, 1814, 2273, 3061, 3068, 3119, 3146, 3184, 3198, 3823
Zero-point energy: 357.5 kJ/mol
Entropy at 298.15 K (vibrations below 60 cm^-1 counted as 60): 471.7 J/(mol K)
Rotational constants (GHz): 2.170, 0.448, 0.405